Calculated acidities (gas phase, 298.15 K, ±0.5 kcal/mol)

CCCC(=N)CC#N:

ion formed: atom, deprotonation enthalpy (kcal/mol)
CCCC(=N)[CH-]C#N: C, 345.0

CN(C)CC(=N)C(N)=O:

CN(C)CC(=N)C([NH-])=O: N, 354.3